Calculated deprotonation enthalpies (isolated molecules, 298.15 K, ±0.5 kcal/mol)

CC(C=O)CCS(C)(=O)=O:

ion formed: atom; deprotonation enthalpy (kcal/mol)
- C[C-](C=O)CCS(C)(=O)=O: C; 349.5
- CC(C=O)C[CH-]S(C)(=O)=O: C; 361.3
- [CH2-]S(=O)(=O)CCC(C)C=O: C; 363.7

CC(CN)CCCl:

- CC(C[NH-])CCCl: N; 387.9